## Calculated tautomers (gas phase, 298.15 K, from a machine-learned potential, ±0.018 eV)

| tautomer A | tautomer B | ΔH (A to B) (eV) | ΔG (A to B) (eV) |
| --- | --- | --- | --- |
| C=C(O)NC(Cl)CO | CC(=O)NC(Cl)CO | -1.113 | -1.137 |
| CC(O)=NC(Cl)CO | CC(=O)NC(Cl)CO | -0.571 | -0.602 |
| OCC(Cl)C=C(O)O | O=C(O)CC(Cl)CO | -1.025 | -1.026 |
| [O-][N+](O)=C(Cl)CO | O=[N+]([O-])C(Cl)CO | -0.535 | -0.535 |
| C#CC(O)=C(O)OC | C#CC(O)C(=O)OC | -0.920 | -0.913 |
| C#CC(=O)C(O)OC | C#CC(O)C(=O)OC | -0.619 | -0.616 |
| C#CC(=O)C(O)OCC | C#CC(O)C(=O)OCC | -0.613 | -0.599 |
| C#CC(O)=C(O)OCC | C#CC(O)C(=O)OCC | -0.880 | -0.874 |
| C#CC(O)=C(O)OCN | C#CC(O)C(=O)OCN | -0.843 | -0.851 |
| C#CC(=O)C(O)OCN | C#CC(O)C(=O)OCN | -0.597 | -0.603 |
| C=CC(=O)C(O)OCC | C=CC(O)C(=O)OCC | -0.562 | -0.560 |
| C=CC(O)=C(O)OCC | C=CC(O)C(=O)OCC | -0.906 | -0.897 |
| C=CC(O)=C(O)OCF | C=CC(O)C(=O)OCF | -0.793 | -0.803 |
| C=CC(=O)C(O)OCF | C=CC(O)C(=O)OCF | -0.374 | -0.371 |
| C=CC(O)=C(O)OCN | C=CC(O)C(=O)OCN | -1.002 | -0.971 |
| C=CC(=O)C(O)OCN | C=CC(O)C(=O)OCN | -0.608 | -0.576 |
| C=CCOC(O)C(O)=S | C=CCOC(=O)C(O)S | -0.541 | -0.564 |
| C=CCOC(O)=C(O)S | C=CCOC(=O)C(O)S | -1.181 | -1.163 |
| C=CCOC(O)C(=O)S | C=CCOC(=O)C(O)S | -0.371 | -0.390 |
| CC(O)=C(O)OCCO | CC(O)C(=O)OCCO | -1.066 | -1.094 |
| C=C(O)C(O)OCCO | CC(O)C(=O)OCCO | -1.118 | -1.158 |
| CC(=O)C(O)OCCO | CC(O)C(=O)OCCO | -0.549 | -0.530 |
| C=C(O)C(O)OCO | CC(O)C(=O)OCO | -1.128 | -1.137 |
| CC(=O)C(O)OCO | CC(O)C(=O)OCO | -0.570 | -0.550 |
| CC(O)=C(O)OCO | CC(O)C(=O)OCO | -1.119 | -1.113 |